## Calculated isomers (gas phase, 298.15 K)

### C11H15F3N4O2S (±1.3 kJ/mol)

isomer                                                ΔH relative to the lowest isomer listed (kJ/mol)
O[C@@H](c1nnsn1)[C@@H]1CCC[C@@H]2CNC[C@@]21OC(F)(F)F  0
O[C@@H](c1nnsn1)[C@@H]1CCC[C@H]2CNC[C@]21OC(F)(F)F    6
O[C@@H](c1nnsn1)[C@@H]1CCC[C@@H]2CNC[C@]21OC(F)(F)F   8
O[C@@H](c1nnsn1)[C@@H]1CCC[C@H]2CNC[C@@]21OC(F)(F)F   20

### C7H15NO (±1.7 kJ/mol)

isomer                  ΔH relative to the lowest isomer listed (kJ/mol)
CC[C@@H](CN)CC(C)=O     0
NC[C@@H](O)CC1CCC1      87
NC[C@@H](CO)CC1CC1      105
C=CCC[C@@H](CN)OC       124
C=C[C@@H](CN)CCOC       127
CCC[C@@H](CN)[C@H]1CO1  129

### C9H18O (±0.8 kJ/mol)

isomer                    ΔH relative to the lowest isomer listed (kJ/mol)
C[C@@H]1CCC[C@H](CCO)C1   0
C[C@@H]1CCC[C@@H](CCO)C1  9